# Bond lengths and angles of C=C[C@H](CN)O/C=C\COC (computed, isolated molecules, atoms numbered as in the SMILES, hydrogens last)

{"bond": "C1=C2", "length_angstrom": 1.331}
{"bond": "C2-C3", "length_angstrom": 1.495}
{"bond": "C3-C4", "length_angstrom": 1.514}
{"bond": "C4-N5", "length_angstrom": 1.457}
{"bond": "C3-O6", "length_angstrom": 1.436}
{"bond": "O6-C7", "length_angstrom": 1.361}
{"bond": "C7=C8", "length_angstrom": 1.333}
{"bond": "C8-C9", "length_angstrom": 1.496}
{"bond": "C9-O10", "length_angstrom": 1.421}
{"bond": "O10-C11", "length_angstrom": 1.410}

{"angle": "C1-C2-C3", "value_degrees": 123.3}
{"angle": "C2-C3-C4", "value_degrees": 112.3}
{"angle": "C2-C3-O6", "value_degrees": 110.8}
{"angle": "C4-C3-O6", "value_degrees": 105.3}
{"angle": "C3-C4-N5", "value_degrees": 109.6}
{"angle": "C3-O6-C7", "value_degrees": 114.7}
{"angle": "O6-C7-C8", "value_degrees": 122.1}
{"angle": "C7-C8-C9", "value_degrees": 124.5}
{"angle": "C8-C9-O10", "value_degrees": 112.3}
{"angle": "C9-O10-C11", "value_degrees": 111.8}